# Calculated conformers (gas phase, atoms numbered as in the SMILES, hydrogens last, ±0.004 eV)

## O=C(C(=O)c1ccco1)c1ccco1

{"conformer": "1", "shape": "O1-C2-C3-O4 153°; C2-C3-C5-C6 -3°; O1-C2-C10-C11 179°", "relative_energy_ev": 0.000}
{"conformer": "2", "shape": "O1-C2-C3-O4 180°; C2-C3-C5-C6 0°; O1-C2-C10-C11 -179°", "relative_energy_ev": 0.005}
{"conformer": "3", "shape": "O1-C2-C3-O4 131°; C2-C3-C5-C6 171°; O1-C2-C10-C11 -179°", "relative_energy_ev": 0.078}
{"conformer": "4", "shape": "O1-C2-C3-O4 111°; C2-C3-C5-C6 173°; O1-C2-C10-C11 -3°", "relative_energy_ev": 0.108}
{"conformer": "5", "shape": "O1-C2-C3-O4 -180°; C2-C3-C5-C6 0°; O1-C2-C10-C11 0°", "relative_energy_ev": 0.142}

## O=C(C(=O)c1cccs1)c1ccncc1

{"conformer": "1", "shape": "O1-C2-C3-O4 131°; C2-C3-C5-C6 -1°; O1-C2-C10-C11 176°", "relative_energy_ev": 0.000}
{"conformer": "2", "shape": "O1-C2-C3-O4 143°; C2-C3-C5-C6 -174°; O1-C2-C10-C11 -8°", "relative_energy_ev": 0.030}
{"conformer": "3", "shape": "O1-C2-C3-O4 180°; C2-C3-C5-C6 0°; O1-C2-C10-C11 0°", "relative_energy_ev": 0.088}

## O=C(CCO)C(=O)Oc1ccccc1

{"conformer": "1", "shape": "O1-C2-C3-C4 -3°; C2-C3-C4-O5 64°; C3-C4-O5-H19 -69°; O1-C2-C6-O7 179°; C2-C6-O8-C9 179°; hydrogen bond O5-H···O1 2.23 Å", "relative_energy_ev": 0.000}
{"conformer": "2", "shape": "O1-C2-C3-C4 -3°; C2-C3-C4-O5 63°; C3-C4-O5-H19 -69°; O1-C2-C6-O7 175°; C2-C6-O8-C9 180°; hydrogen bond O5-H···O1 2.22 Å", "relative_energy_ev": 0.002}
{"conformer": "3", "shape": "O1-C2-C3-C4 95°; C2-C3-C4-O5 53°; C3-C4-O5-H19 49°; O1-C2-C6-O7 172°; C2-C6-O8-C9 -178°", "relative_energy_ev": 0.059}
{"conformer": "4", "shape": "O1-C2-C3-C4 98°; C2-C3-C4-O5 86°; C3-C4-O5-H19 -47°; O1-C2-C6-O7 -148°; C2-C6-O8-C9 -178°; hydrogen bond O5-H···O7 1.92 Å", "relative_energy_ev": 0.075}

## O=C(CCl)C(=O)C1CC1

{"conformer": "1", "shape": "O1-C2-C3-Cl4 0°; O1-C2-C5-O6 180°; C2-C5-C7-C8 -147°", "relative_energy_ev": 0.000}
{"conformer": "2", "shape": "O1-C2-C3-Cl4 -109°; O1-C2-C5-O6 -158°; C2-C5-C7-C8 -148°", "relative_energy_ev": 0.008}

## O=C(CCl)C(=O)[N+](=O)[O-]

{"conformer": "1", "shape": "O1-C2-C3-Cl4 -159°; O1-C2-C5-O6 61°; C2-C5-N7-O8 -174°", "relative_energy_ev": 0.000}
{"conformer": "2", "shape": "O1-C2-C3-Cl4 144°; O1-C2-C5-O6 111°; C2-C5-N7-O8 157°", "relative_energy_ev": 0.040}
{"conformer": "3", "shape": "O1-C2-C3-Cl4 -1°; O1-C2-C5-O6 -177°; C2-C5-N7-O8 88°", "relative_energy_ev": 0.055}

## O=C(CCl)C(=O)c1ccc(C(F)(F)F)cc1

{"conformer": "1", "shape": "O1-C2-C3-Cl4 119°; O1-C2-C5-O6 133°; C2-C5-C7-C8 -12°; C9-C10-C11-F12 -115°", "relative_energy_ev": 0.000}
{"conformer": "2", "shape": "O1-C2-C3-Cl4 -119°; O1-C2-C5-O6 -134°; C2-C5-C7-C8 -171°; C9-C10-C11-F12 15°", "relative_energy_ev": 0.002}
{"conformer": "3", "shape": "O1-C2-C3-Cl4 -119°; O1-C2-C5-O6 -132°; C2-C5-C7-C8 -171°; C9-C10-C11-F12 127°", "relative_energy_ev": 0.002}
{"conformer": "4", "shape": "O1-C2-C3-Cl4 5°; O1-C2-C5-O6 148°; C2-C5-C7-C8 170°; C9-C10-C11-F12 42°", "relative_energy_ev": 0.042}
{"conformer": "5", "shape": "O1-C2-C3-Cl4 -5°; O1-C2-C5-O6 -149°; C2-C5-C7-C8 -169°; C9-C10-C11-F12 150°", "relative_energy_ev": 0.043}